## Reaction energies, calculated (gas phase, 298.15 K, from a machine-learned potential, ±0.6 kcal/mol)

{"reaction": "CC(C)(C)CPBr + C ⇌ CC(C)C + CCPBr", "reaction_enthalpy_kcal_per_mol": 4.0, "delta_g_kcal_per_mol": 2.1}
{"reaction": "CC(C)(C)CPBr + C ⇌ CC(C)(C)C + CPBr", "reaction_enthalpy_kcal_per_mol": 0.8, "delta_g_kcal_per_mol": 0.2}
{"reaction": "CC(C)(C)CPCO + C ⇌ CC + CC(C)CPCO", "reaction_enthalpy_kcal_per_mol": 5.0, "delta_g_kcal_per_mol": 3.7}
{"reaction": "CC(C)(C)CPCO + ClCl ⇌ CC(C)(CCl)CPCO + Cl", "reaction_enthalpy_kcal_per_mol": -28.5, "delta_g_kcal_per_mol": -27.8}
{"reaction": "CC(C)(C)PCc1ccc(F)cc1 + ClCl ⇌ CC(C)(C)PCc1ccc(F)c(Cl)c1 + Cl", "reaction_enthalpy_kcal_per_mol": -26.9, "delta_g_kcal_per_mol": -26.1}
{"reaction": "CC(C)(C)PCc1ccc(F)cc1 + ClCl ⇌ CC(C)(C)PC(Cl)c1ccc(F)cc1 + Cl", "reaction_enthalpy_kcal_per_mol": -27.9, "delta_g_kcal_per_mol": -27.3}
{"reaction": "CC(C)CP + C ⇌ CC(C)C + CP", "reaction_enthalpy_kcal_per_mol": 1.6, "delta_g_kcal_per_mol": 0.6}
{"reaction": "CC(C)CP + ClCl ⇌ CC(C)(Cl)CP + Cl", "reaction_enthalpy_kcal_per_mol": -33.0, "delta_g_kcal_per_mol": -32.0}
{"reaction": "CC(C)CPOC(F)(F)F + ClCl ⇌ CC(CCl)CPOC(F)(F)F + Cl", "reaction_enthalpy_kcal_per_mol": -28.9, "delta_g_kcal_per_mol": -27.9}
{"reaction": "CC(C)CPOC(F)(F)F + ClCl ⇌ CC(C)C(Cl)POC(F)(F)F + Cl", "reaction_enthalpy_kcal_per_mol": -28.2, "delta_g_kcal_per_mol": -27.4}
{"reaction": "CC(C)PCF + ClCl ⇌ CC(CCl)PCF + Cl", "reaction_enthalpy_kcal_per_mol": -28.2, "delta_g_kcal_per_mol": -27.6}
{"reaction": "CC(C)PCF + C ⇌ CC + CCPCF", "reaction_enthalpy_kcal_per_mol": 3.7, "delta_g_kcal_per_mol": 2.6}
{"reaction": "CC(C)PCc1ccccc1 + O[N+](=O)[O-] ⇌ CC(C)PCc1ccc([N+](=O)[O-])cc1 + O", "reaction_enthalpy_kcal_per_mol": -31.0, "delta_g_kcal_per_mol": -29.5}
{"reaction": "CC(C)PCc1ccccc1 + ClCl ⇌ CC(C)(Cl)PCc1ccccc1 + Cl", "reaction_enthalpy_kcal_per_mol": -31.1, "delta_g_kcal_per_mol": -30.3}
{"reaction": "CCPC + ClCl ⇌ CPC(C)Cl + Cl", "reaction_enthalpy_kcal_per_mol": -30.0, "delta_g_kcal_per_mol": -29.1}
{"reaction": "CCPC + ClCl ⇌ CCPCCl + Cl", "reaction_enthalpy_kcal_per_mol": -27.1, "delta_g_kcal_per_mol": -26.4}
{"reaction": "CN(C)CP + ClCl ⇌ CN(CP)CCl + Cl", "reaction_enthalpy_kcal_per_mol": -34.2, "delta_g_kcal_per_mol": -33.9}
{"reaction": "CN(C)CP + ClCl ⇌ CN(C)C(P)Cl + Cl", "reaction_enthalpy_kcal_per_mol": -34.5, "delta_g_kcal_per_mol": -33.9}
{"reaction": "CN(C)CPc1ccccc1 + ClCl ⇌ CN(C)C(Cl)Pc1ccccc1 + Cl", "reaction_enthalpy_kcal_per_mol": -34.9, "delta_g_kcal_per_mol": -34.4}
{"reaction": "CN(C)CPc1ccccc1 + O[N+](=O)[O-] ⇌ CN(C)CPc1ccccc1[N+](=O)[O-] + O", "reaction_enthalpy_kcal_per_mol": -28.6, "delta_g_kcal_per_mol": -26.1}
{"reaction": "COC(=O)CPC1CCC1 + C ⇌ CCPC1CCC1 + COC=O", "reaction_enthalpy_kcal_per_mol": 11.0, "delta_g_kcal_per_mol": 8.5}
{"reaction": "COC(=O)CPC1CCC1 + ClCl ⇌ COC(=O)CPC1CC(Cl)C1 + Cl", "reaction_enthalpy_kcal_per_mol": -32.3, "delta_g_kcal_per_mol": -31.6}
{"reaction": "COC(=O)CPCl + ClCl ⇌ COC(=O)C(Cl)PCl + Cl", "reaction_enthalpy_kcal_per_mol": -23.7, "delta_g_kcal_per_mol": -23.1}
{"reaction": "COC(=O)CPCl + C ⇌ CCPCl + COC=O", "reaction_enthalpy_kcal_per_mol": 8.7, "delta_g_kcal_per_mol": 6.7}